## Electron affinities of radicals, calculated (isolated molecules, 298.15 K, ±0.02 eV)

radical	anion	electron affinity (eV)
[NH]C(CC=O)CC=O	[NH-]C(CC=O)CC=O	1.571
[NH]C(CC(F)(F)F)CC(F)(F)F	[NH-]C(CC(F)(F)F)CC(F)(F)F	1.628
[NH]C(CC1CC1)C[N+](=O)[O-]	[NH-]C(CC1CC1)C[N+](=O)[O-]	1.693
NC([CH]C(=O)O)CC1CC1	NC([CH-]C(=O)O)CC1CC1	1.889
NC([CH]C=O)CC=O	NC([CH-]C=O)CC=O	2.284
NC([CH]C(=O)O)CC(F)(F)F	NC([CH-]C(=O)O)CC(F)(F)F	2.309
NC([CH]C(=O)O)C[N+](=O)[O-]	NC([CH-]C(=O)O)C[N+](=O)[O-]	2.506
NC(CC([O])=O)CC1CC1	NC(CC(=O)[O-])CC1CC1	3.594
NC(CC([O])=O)CC(F)(F)F	NC(CC(=O)[O-])CC(F)(F)F	3.874
NC(CC([O])=O)C[N+](=O)[O-]	NC(CC(=O)[O-])C[N+](=O)[O-]	4.014